## Computed heats of reaction (isolated molecules, 298.15 K, ±4 kJ/mol)

reaction: type | ΔH (kJ/mol) | Gibbs energy of reaction (kJ/mol) | log10 K
O=[N+]([O-])c1ccc(C#CCCCO)cc1 + 3 hydrogen ([H][H]) → Nc1ccc(C#CCCCO)cc1 + 2 water (O): reduction of the nitro group with hydrogen | -460 | -445 | 78.0
O=[N+]([O-])c1ccc(C#CCCCO)cc1 + chlorine (ClCl) → O=[N+]([O-])c1ccc(C#CCCC(O)Cl)cc1 + hydrogen chloride (Cl): chlorination of a saturated carbon | -143 | -139 | 24.3
O=C(NCCc1ccccc1)NC[N+](=O)[O-] + water (O) → NC[N+](=O)[O-] + O=C(O)NCCc1ccccc1: hydrolysis of the C(=O)-N bond | 17 | 8 | -1.3
O=C(NCCc1ccccc1)NC[N+](=O)[O-] + chlorine (ClCl) → O=C(NCCc1cccc(Cl)c1)NC[N+](=O)[O-] + hydrogen chloride (Cl): chlorination of the aromatic ring | -120 | -116 | 20.3
Sc1cccc2cc(C3CC3)[nH]c12 + nitric acid (O[N+](=O)[O-]) → O=[N+]([O-])c1cc(S)c2[nH]c(C3CC3)cc2c1 + water (O): nitration of the aromatic ring with nitric acid | -133 | -128 | 22.3
Sc1cccc2cc(C3CC3)[nH]c12 + chlorine (ClCl) → Sc1cccc2c(Cl)c(C3CC3)[nH]c12 + hydrogen chloride (Cl): chlorination of the aromatic ring | -116 | -114 | 20.0